Conformers, computed (isolated molecules, atoms numbered as in the SMILES, hydrogens last, ±0.1 kcal/mol)

C[Si](C)(C)[C@@H](Br)CCC(F)F

conformer  shape                                                                        relative energy (kcal/mol)
1          C1-Si2-C5-Br6 177°; Si2-C5-C7-C8 175°; C5-C7-C8-C9 -178°; C7-C8-C9-F10 59°   0.00
2          C1-Si2-C5-Br6 176°; Si2-C5-C7-C8 -179°; C5-C7-C8-C9 -54°; C7-C8-C9-F10 -56°  0.07
3          C1-Si2-C5-Br6 -51°; Si2-C5-C7-C8 -58°; C5-C7-C8-C9 -173°; C7-C8-C9-F10 -62°  0.74
4          C1-Si2-C5-Br6 -63°; Si2-C5-C7-C8 173°; C5-C7-C8-C9 -78°; C7-C8-C9-F10 67°    1.05
5          C1-Si2-C5-Br6 71°; Si2-C5-C7-C8 -58°; C5-C7-C8-C9 -177°; C7-C8-C9-F10 64°    1.47

C[Si](C)(C)[C@@H](Br)CCN

conformer  shape                                                                        relative energy (kcal/mol)
1          C1-Si2-C5-Br6 175°; Si2-C5-C7-C8 170°; C5-C7-C8-N9 -63°; C7-C8-N9-H24 166°   0.00
2          C1-Si2-C5-Br6 58°; Si2-C5-C7-C8 180°; C5-C7-C8-N9 -54°; C7-C8-N9-H24 -52°    0.51
3          C1-Si2-C5-Br6 -64°; Si2-C5-C7-C8 171°; C5-C7-C8-N9 -179°; C7-C8-N9-H24 174°  0.91
4          C1-Si2-C5-Br6 -65°; Si2-C5-C7-C8 171°; C5-C7-C8-N9 -180°; C7-C8-N9-H24 -64°  0.99
5          C1-Si2-C5-Br6 -51°; Si2-C5-C7-C8 -56°; C5-C7-C8-N9 -176°; C7-C8-N9-H24 66°   1.68

C[Si](C)(C)[C@@H](Br)CCc1ccc(C#N)cc1

conformer  shape                                                                       relative energy (kcal/mol)
1          C1-Si2-C5-Br6 57°; Si2-C5-C7-C8 176°; C5-C7-C8-C9 -59°; C7-C8-C9-C10 97°    0.00
2          C1-Si2-C5-Br6 58°; Si2-C5-C7-C8 174°; C5-C7-C8-C9 -180°; C7-C8-C9-C10 88°   1.12
3          C1-Si2-C5-Br6 176°; Si2-C5-C7-C8 173°; C5-C7-C8-C9 178°; C7-C8-C9-C10 -84°  1.12
4          C1-Si2-C5-Br6 -71°; Si2-C5-C7-C8 73°; C5-C7-C8-C9 59°; C7-C8-C9-C10 55°     2.94